# Enthalpies of homolysis (calculated, gas phase, 298.15 K, from a machine-learned potential, ±1.9 kJ/mol)

## C=CCC(C)C(C)C

| bond | radicals formed | enthalpy of homolysis (kJ/mol) |
| --- | --- | --- |
| C-C | vinyl radical, [CH]=C + [CH2]C(C)C(C)C | 419.0 |
| C-C | allyl radical, [CH2]C=C + C[CH]C(C)C | 302.8 |
| C-C | C=CC[CH]C(C)C + methyl radical, [CH3] | 366.8 |
| C-C | C=CC[CH]C + isopropyl radical, C[CH]C | 356.4 |
| C-C | C=CCC(C)[CH]C + methyl radical, [CH3] | 365.3 |
| C-H | [CH]=CCC(C)C(C)C + hydrogen atom, [H] | 464.8 |
| C-H | C=[C]CC(C)C(C)C + hydrogen atom, [H] | 450.0 |
| C-H | C=C[CH]C(C)C(C)C + hydrogen atom, [H] | 352.8 |
| C-H | C=CC[C](C)C(C)C + hydrogen atom, [H] | 405.8 |
| C-H | [CH2]C(CC=C)C(C)C + hydrogen atom, [H] | 423.2 |
| C-H | C=CCC(C)[C](C)C + hydrogen atom, [H] | 403.6 |
| C-H | [CH2]C(C)C(C)CC=C + hydrogen atom, [H] | 423.2 |

## C=CCC(C)C(N)=O

| bond | radicals formed | enthalpy of homolysis (kJ/mol) |
| --- | --- | --- |
| C-C | vinyl radical, [CH]=C + [CH2]C(C)C(N)=O | 424.5 |
| C-C | allyl radical, [CH2]C=C + C[CH]C(N)=O | 286.0 |
| C-C | C=CC[CH]C(N)=O + methyl radical, [CH3] | 351.7 |
| C-C | C=CC[CH]C + N[C]=O | 361.5 |
| C-N | C=CCC(C)[C]=O + amino radical, [NH2] | 413.1 |
| C-H | [CH]=CCC(C)C(N)=O + hydrogen atom, [H] | 464.6 |
| C-H | C=[C]CC(C)C(N)=O + hydrogen atom, [H] | 452.3 |
| C-H | C=C[CH]C(C)C(N)=O + hydrogen atom, [H] | 356.5 |
| C-H | C=CC[C](C)C(N)=O + hydrogen atom, [H] | 383.8 |
| C-H | [CH2]C(CC=C)C(N)=O + hydrogen atom, [H] | 427.3 |
| N-H | C=CCC(C)C([NH])=O + hydrogen atom, [H] | 468.9 |